Calculated forces (kcal/mol/Å, ±0.2) and positions (Å), a distorted molecule. Atoms in the order of the SMILES, hydrogens last

CC(=O)CCN(C=O)C[S@@](C)=O

Energy above the relaxed shape: 205.6 kcal/mol

{"atoms": ["C", "C", "O", "C", "C", "N", "C", "O", "C", "S", "C", "O", "H", "H", "H", "H", "H", "H", "H", "H", "H", "H", "H", "H", "H"],
 "forces": [[100.4, 13.1, 71.5], [4.2, 94.4, 41.8], [25.5, -81.4, 14.5], [-237.9, -74.8, -117.8], [115.2, 66.4, -49.3], [31.3, 55.1, 91.2], [2.3, -125.7, -44.8], [-12.4, 44.5, 30.6], [109.3, -318.9, -112.9], [-103.4, 82.2, -63.0], [4.2, -319.3, 69.3], [52.1, -5.6, 36.9], [-27.2, -4.2, -76.4], [-51.0, 2.1, -2.1], [5.4, -17.9, -2.1], [27.3, 24.4, 45.4], [67.9, -20.5, -5.2], [-13.6, 12.7, 20.4], [-3.4, 0.1, 4.8], [-14.0, 51.2, -16.0], [-166.8, 122.6, -168.2], [63.2, 122.4, 270.7], [-66.9, 173.5, -170.2], [21.5, 40.0, -24.3], [66.8, 63.4, 155.1]],
 "positions": [[-0.209, -2.75, -1.814], [0.877, -1.689, -1.52], [1.952, -1.722, -0.961], [0.704, -0.191, -1.771], [1.271, 0.801, -0.975], [0.948, 0.851, 0.361], [1.968, 0.755, 1.368], [1.702, 0.655, 2.536], [-0.191, 1.547, 0.936], [-1.152, -0.122, 1.527], [-2.52, 1.251, 2.131], [-2.014, -0.599, 0.313], [-0.284, -2.537, -2.801], [0.519, -3.607, -1.622], [-1.072, -2.451, -1.207], [0.586, -0.182, -2.946], [-0.587, 0.04, -1.643], [2.374, 0.602, -1.108], [1.139, 1.764, -1.488], [2.824, 0.002, 1.085], [-0.78, 1.975, 0.417], [-0.055, 1.876, 1.74], [-2.798, 1.909, 1.584], [-3.32, 0.46, 2.446], [-2.163, 1.493, 2.966]]}